Effects of one substituent (calculated, isolated molecules, 298.15 K, from a machine-learned potential, ±3 kJ/mol)

Bond dissociation enthalpy

| substituent | molecule | product | bond dissociation enthalpy (kJ/mol) |
| --- | --- | --- | --- |
| trimethylsilyl | C[Si](C)(C)C(O)CCN | C[Si](C)(C)C([O])CCN + [H] | 402.3 |
| H | NCCCO | NCCC[O] + [H] | 447.0 |
| methoxymethyl | COCC(O)CCN | COCC([O])CCN + [H] | 448.2 |
| hydroxy | NCCC(O)O | NCCC([O])O + [H] | 450.0 |
| 4-cyanophenyl | N#Cc1ccc(C(O)CCN)cc1 | N#Cc1ccc(C([O])CCN)cc1 + [H] | 454.1 |
| ethyl | CCC(O)CCN | CCC([O])CCN + [H] | 454.3 |
| 2-thienyl | NCCC(O)c1cccs1 | NCCC([O])c1cccs1 + [H] | 455.2 |

| substituent | molecule | product | bond dissociation enthalpy (kJ/mol) |
| --- | --- | --- | --- |
| vinyl | C#Cc1cccc(S(=O)(=O)NCC=C)c1 | C#Cc1cccc(S([NH])(=O)=O)c1 + [CH2]C=C | 314.7 |
| ethynyl | C#CCNS(=O)(=O)c1cccc(C#C)c1 | C#C[CH2] + C#Cc1cccc(S([NH])(=O)=O)c1 | 320.3 |
| formyl | C#Cc1cccc(S(=O)(=O)NCC=O)c1 | C#Cc1cccc(S([NH])(=O)=O)c1 + [CH2]C=O | 345.6 |
| methoxycarbonyl | C#Cc1cccc(S(=O)(=O)NCC(=O)OC)c1 | C#Cc1cccc(S([NH])(=O)=O)c1 + [CH2]C(=O)OC | 360.9 |
| acetamido | C#Cc1cccc(S(=O)(=O)NCNC(C)=O)c1 | C#Cc1cccc(S([NH])(=O)=O)c1 + [CH2]NC(C)=O | 371.6 |
| H | C#Cc1cccc(S(=O)(=O)NC)c1 | C#Cc1cccc(S([NH])(=O)=O)c1 + [CH3] | 371.6 |
| methoxy | C#Cc1cccc(S(=O)(=O)NCOC)c1 | C#Cc1cccc(S([NH])(=O)=O)c1 + [CH2]OC | 378.0 |
| isopropyl | C#Cc1cccc(S(=O)(=O)NCC(C)C)c1 | C#Cc1cccc(S([NH])(=O)=O)c1 + [CH2]C(C)C | 379.8 |
| hydroxymethyl | C#Cc1cccc(S(=O)(=O)NCCO)c1 | C#Cc1cccc(S([NH])(=O)=O)c1 + [CH2]CO | 383.9 |
| hydroxy | C#Cc1cccc(S(=O)(=O)NCO)c1 | C#Cc1cccc(S([NH])(=O)=O)c1 + [CH2]O | 386.0 |
| aminomethyl | C#Cc1cccc(S(=O)(=O)NCCN)c1 | C#Cc1cccc(S([NH])(=O)=O)c1 + [CH2]CN | 388.5 |
| acetoxy | C#Cc1cccc(S(=O)(=O)NCOC(C)=O)c1 | C#Cc1cccc(S([NH])(=O)=O)c1 + [CH2]OC(C)=O | 397.6 |

Proton affinity

| substituent | molecule | product | proton affinity (kJ/mol) |
| --- | --- | --- | --- |
| fluoro | O=C(O)CNC(=O)c1cccc(F)c1 | O=C(O)CNC(=[OH+])c1cccc(F)c1 | 892.8 |
| acetyl | CC(=O)c1cccc(C(=O)NCC(=O)O)c1 | CC(=O)c1cccc(C(=[OH+])NCC(=O)O)c1 | 899.0 |
| mercapto | O=C(O)CNC(=O)c1cccc(S)c1 | O=C(O)CNC(=[OH+])c1cccc(S)c1 | 900.7 |
| cyclopropyl | O=C(O)CNC(=O)c1cccc(C2CC2)c1 | O=C(O)CNC(=[OH+])c1cccc(C2CC2)c1 | 905.4 |
| vinyl | C=Cc1cccc(C(=O)NCC(=O)O)c1 | C=Cc1cccc(C(=[OH+])NCC(=O)O)c1 | 908.2 |
| methyl | Cc1cccc(C(=O)NCC(=O)O)c1 | Cc1cccc(C(=[OH+])NCC(=O)O)c1 | 911.7 |
| isopropyl | CC(C)c1cccc(C(=O)NCC(=O)O)c1 | CC(C)c1cccc(C(=[OH+])NCC(=O)O)c1 | 914.7 |
| acetamido | CC(=O)Nc1cccc(C(=O)NCC(=O)O)c1 | CC(=O)Nc1cccc(C(=[OH+])NCC(=O)O)c1 | 915.3 |
| tert-butyl | CC(C)(C)c1cccc(C(=O)NCC(=O)O)c1 | CC(C)(C)c1cccc(C(=[OH+])NCC(=O)O)c1 | 915.4 |
| hydroxymethyl | O=C(O)CNC(=O)c1cccc(CO)c1 | O=C(O)CNC(=[OH+])c1cccc(CO)c1 | 916.7 |
| amino | Nc1cccc(C(=O)NCC(=O)O)c1 | Nc1cccc(C(=[OH+])NCC(=O)O)c1 | 918.5 |
| dimethylamino | CN(C)c1cccc(C(=O)NCC(=O)O)c1 | CN(C)c1cccc(C(=[OH+])NCC(=O)O)c1 | 929.4 |